# Bond strengths (computed, isolated molecules, 298.15 K, ±0.03 eV)

## CS(=O)(=O)C1CCC(COc2cccc(C=O)c2)N1

| bond | radicals formed | bond dissociation enthalpy (eV) |
| --- | --- | --- |
| C-S | [CH3] + O=Cc1cccc(OCC2CCC([S](=O)=O)N2)c1 | 2.823 |
| C-S | C[S](=O)=O + O=Cc1cccc(OCC2CC[CH]N2)c1 | 2.850 |
| C-C | CS(=O)(=O)C1CC[CH]N1 + [CH2]Oc1cccc(C=O)c1 | 3.564 |
| C-O | [CH2]C1CCC(S(C)(=O)=O)N1 + [O]c1cccc(C=O)c1 | 3.028 |
| C-O | CS(=O)(=O)C1CCC(C[O])N1 + O=Cc1c[c]ccc1 | 4.469 |
| C-C | CS(=O)(=O)C1CCC(COc2c[c]ccc2)N1 + [CH]=O | 4.324 |
| C-H | [CH2]S(=O)(=O)C1CCC(COc2cccc(C=O)c2)N1 + [H] | 4.518 |
| C-H | CS(=O)(=O)[C]1CCC(COc2cccc(C=O)c2)N1 + [H] | 3.812 |
| C-H | CS(=O)(=O)C1[CH]CC(COc2cccc(C=O)c2)N1 + [H] | 4.234 |
| C-H | CS(=O)(=O)C1C[CH]C(COc2cccc(C=O)c2)N1 + [H] | 4.275 |
| C-H | CS(=O)(=O)C1CC[C](COc2cccc(C=O)c2)N1 + [H] | 3.992 |
| C-H | CS(=O)(=O)C1CCC([CH]Oc2cccc(C=O)c2)N1 + [H] | 4.243 |
| C-H | CS(=O)(=O)C1CCC(COc2[c]ccc(C=O)c2)N1 + [H] | 4.981 |
| C-H | CS(=O)(=O)C1CCC(COc2c[c]cc(C=O)c2)N1 + [H] | 4.901 |
| C-H | CS(=O)(=O)C1CCC(COc2cc[c]c(C=O)c2)N1 + [H] | 4.961 |
| C-H | CS(=O)(=O)C1CCC(COc2cccc([C]=O)c2)N1 + [H] | 3.958 |
| C-H | CS(=O)(=O)C1CCC(COc2[c]c(C=O)ccc2)N1 + [H] | 4.946 |
| N-H | CS(=O)(=O)C1CCC(COc2cccc(C=O)c2)[N]1 + [H] | 4.099 |

## CS(=O)(=O)C1CCC(O)c2nc[nH]c21

| bond | radicals formed | bond dissociation enthalpy (eV) |
| --- | --- | --- |
| C-S | [CH3] + O=[S](=O)C1CCC(O)c2nc[nH]c21 | 3.133 |
| C-S | C[S](=O)=O + OC1CC[CH]c2[nH]cnc21 | 2.704 |
| C-O | CS(=O)(=O)C1CC[CH]c2nc[nH]c21 + [OH] | 3.745 |
| C-H | [CH2]S(=O)(=O)C1CCC(O)c2nc[nH]c21 + [H] | 4.527 |
| C-H | CS(=O)(=O)[C]1CCC(O)c2nc[nH]c21 + [H] | 3.659 |
| C-H | CS(=O)(=O)C1[CH]CC(O)c2nc[nH]c21 + [H] | 4.258 |
| C-H | CS(=O)(=O)C1C[CH]C(O)c2nc[nH]c21 + [H] | 4.397 |
| C-H | CS(=O)(=O)C1CC[C](O)c2nc[nH]c21 + [H] | 3.704 |
| O-H | CS(=O)(=O)C1CCC([O])c2nc[nH]c21 + [H] | 4.669 |
| C-H | CS(=O)(=O)C1CCC(O)c2n[c][nH]c21 + [H] | 5.085 |
| N-H | CS(=O)(=O)C1CCC(O)C2=C1[N]C=N2 + [H] | 4.178 |

## CS(=O)(=O)C1CCC1C(N)=O

| bond | radicals formed | bond dissociation enthalpy (eV) |
| --- | --- | --- |
| C-S | [CH3] + NC(=O)C1CCC1[S](=O)=O | 3.164 |
| C-S | C[S](=O)=O + NC(=O)C1[CH]CC1 | 3.380 |
| C-C | CS(=O)(=O)C1[CH]CC1 + N[C]=O | 3.950 |
| C-N | CS(=O)(=O)C1CCC1[C]=O + [NH2] | 4.428 |
| C-H | [CH2]S(=O)(=O)C1CCC1C(N)=O + [H] | 4.550 |
| C-H | CS(=O)(=O)[C]1CCC1C(N)=O + [H] | 4.352 |
| C-H | CS(=O)(=O)C1[CH]CC1C(N)=O + [H] | 4.398 |
| C-H | CS(=O)(=O)C1C[CH]C1C(N)=O + [H] | 4.431 |
| C-H | CS(=O)(=O)C1CC[C]1C(N)=O + [H] | 4.126 |
| N-H | CS(=O)(=O)C1CCC1C([NH])=O + [H] | 5.002 |

## CS(=O)(=O)C1CCC2(S(=O)(=O)C3(Br)CC3)CNC2C1

| bond | radicals formed | bond dissociation enthalpy (eV) |
| --- | --- | --- |
| C-S | [CH3] + O=[S](=O)C1CCC2(S(=O)(=O)C3(Br)CC3)CNC2C1 | 3.003 |
| C-S | C[S](=O)=O + O=S(=O)(C1(Br)CC1)C12CC[CH]CC1NC2 | 2.968 |
| C-S | CS(=O)(=O)C1CC[C]2CNC2C1 + O=[S](=O)C1(Br)CC1 | 3.271 |
| C-S | CS(=O)(=O)C1CCC2([S](=O)=O)CNC2C1 + Br[C]1CC1 | 3.244 |
| C-Br | CS(=O)(=O)C1CCC2(S(=O)(=O)[C]3CC3)CNC2C1 + [Br] | 3.184 |
| C-H | [CH2]S(=O)(=O)C1CCC2(S(=O)(=O)C3(Br)CC3)CNC2C1 + [H] | 4.413 |
| C-H | CS(=O)(=O)[C]1CCC2(S(=O)(=O)C3(Br)CC3)CNC2C1 + [H] | 4.016 |
| C-H | CS(=O)(=O)C1[CH]CC2(S(=O)(=O)C3(Br)CC3)CNC2C1 + [H] | 4.117 |
| C-H | CS(=O)(=O)C1C[CH]C2(S(=O)(=O)C3(Br)CC3)CNC2C1 + [H] | 4.247 |
| C-H | CS(=O)(=O)C1CCC2(S(=O)(=O)C3(Br)[CH]C3)CNC2C1 + [H] | 4.630 |
| C-H | CS(=O)(=O)C1CCC2(S(=O)(=O)C3(Br)CC3)[CH]NC2C1 + [H] | 4.077 |
| N-H | CS(=O)(=O)C1CCC2(S(=O)(=O)C3(Br)CC3)C[N]C2C1 + [H] | 4.027 |
| C-H | CS(=O)(=O)C1CCC2(S(=O)(=O)C3(Br)CC3)CN[C]2C1 + [H] | 4.076 |
| C-H | CS(=O)(=O)C1[CH]C2NCC2(S(=O)(=O)C2(Br)CC2)CC1 + [H] | 4.146 |

## CS(=O)(=O)C1CCC2OCCCC21

| bond | radicals formed | bond dissociation enthalpy (eV) |
| --- | --- | --- |
| C-S | [CH3] + O=[S](=O)C1CCC2OCCCC21 | 3.102 |
| C-S | C[S](=O)=O + [CH]1CCC2OCCCC12 | 3.132 |
| C-H | [CH2]S(=O)(=O)C1CCC2OCCCC21 + [H] | 4.664 |
| C-H | CS(=O)(=O)[C]1CCC2OCCCC12 + [H] | 4.222 |
| C-H | CS(=O)(=O)C1[CH]CC2OCCCC21 + [H] | 4.253 |
| C-H | CS(=O)(=O)C1C[CH]C2OCCCC21 + [H] | 4.466 |
| C-H | CS(=O)(=O)C1CC[C]2OCCCC21 + [H] | 4.197 |
| C-H | CS(=O)(=O)C1CCC2O[CH]CCC21 + [H] | 4.295 |
| C-H | CS(=O)(=O)C1CCC2OC[CH]CC21 + [H] | 4.423 |
| C-H | CS(=O)(=O)C1CCC2OCC[CH]C21 + [H] | 4.287 |
| C-H | CS(=O)(=O)C1CCC2OCCC[C]21 + [H] | 4.211 |

## CS(=O)(=O)C1CCCC(C=Nc2cncs2)C1

| bond | radicals formed | bond dissociation enthalpy (eV) |
| --- | --- | --- |
| C-S | [CH3] + O=[S](=O)C1CCCC(C=Nc2cncs2)C1 | 3.099 |
| C-S | C[S](=O)=O + [CH]1CCCC(C=Nc2cncs2)C1 | 3.145 |
| C-C | CS(=O)(=O)C1C[CH]CCC1 + [CH]=Nc1cncs1 | 4.043 |
| C-N | CS(=O)(=O)C1CCCC(C=[N])C1 + [c]1cncs1 | 4.125 |
| C-H | [CH2]S(=O)(=O)C1CCCC(C=Nc2cncs2)C1 + [H] | 4.524 |
| C-H | CS(=O)(=O)[C]1CCCC(C=Nc2cncs2)C1 + [H] | 4.185 |
| C-H | CS(=O)(=O)C1[CH]CCC(C=Nc2cncs2)C1 + [H] | 4.335 |
| C-H | CS(=O)(=O)C1C[CH]CC(C=Nc2cncs2)C1 + [H] | 4.306 |
| C-H | CS(=O)(=O)C1CC[CH]C(C=Nc2cncs2)C1 + [H] | 4.338 |
| C-H | CS(=O)(=O)C1CCC[C](C=Nc2cncs2)C1 + [H] | 3.370 |
| C-H | CS(=O)(=O)C1CCCC([C]=Nc2cncs2)C1 + [H] | 4.235 |
| C-H | CS(=O)(=O)C1CCCC(C=Nc2[c]ncs2)C1 + [H] | 4.971 |
| C-H | CS(=O)(=O)C1CCCC(C=Nc2cn[c]s2)C1 + [H] | 4.777 |
| C-H | CS(=O)(=O)C1[CH]C(C=Nc2cncs2)CCC1 + [H] | 4.380 |